Reaction enthalpies from bond strengths (computed, isolated molecules, 298.15 K, bond dissociation enthalpies in kJ/mol, machine-learned potential, ±2 kJ/mol):

OCCc1ccc(-c2ccc(F)cc2)s1 + water (O) → OCCc1ccc(O)s1 + fluorobenzene (Fc1ccccc1): ΔH 77.2 kJ/mol
  broken: C-C in OCCc1ccc(-c2ccc(F)cc2)s1 518.7, O-H in water (O) 496.4
  formed: C-O in OCCc1ccc(O)s1 462.3, C-H in fluorobenzene (Fc1ccccc1) 475.6

OCc1ccc(CO)s1 + methane (C) → Cc1ccc(CO)s1 + methanol (CO): ΔH 18.4 kJ/mol
  broken: C-C in OCc1ccc(CO)s1 434.3, C-H in methane (C) 438.0
  formed: C-C in Cc1ccc(CO)s1 452.3, C-H in methanol (CO) 401.6

Oc1ccc(-c2ccccc2)s1 + ammonia (N) → aniline (Nc1ccccc1) + 2-hydroxythiophene (Oc1cccs1): ΔH 37.5 kJ/mol
  broken: C-C in Oc1ccc(-c2ccccc2)s1 517.3, N-H in ammonia (N) 448.6
  formed: C-N in aniline (Nc1ccccc1) 434.9, C-H in 2-hydroxythiophene (Oc1cccs1) 493.5

Oc1ccc(C2CC2)s1 + methane (C) → Cc1ccc(O)s1 + cyclopropane (C1CC1): ΔH 21.2 kJ/mol
  broken: C-C in Oc1ccc(C2CC2)s1 491.3, C-H in methane (C) 438.0
  formed: C-C in Cc1ccc(O)s1 453.4, C-H in cyclopropane (C1CC1) 454.7